**Computed conformers (isolated molecules, atoms numbered as in the SMILES, hydrogens last, machine-learned potential, ±0.004 eV)**

NS(=O)(=O)[C@@H]1CCCC[C@@H]1/N=C\c1cnsc1:

{"conformer": "1", "shape": "H18-N1-S2-O3 36°; N1-S2-C5-C6 50°; C9-C10-N11-C12 96°; N11-C12-C13-C14 -25°; S2 on C5 equatorial; N11 on C10 axial; hydrogen bond N1-H···N11 2.24 Å", "delta_e_ev": 0.000}
{"conformer": "2", "shape": "H18-N1-S2-O3 -26°; N1-S2-C5-C6 47°; C9-C10-N11-C12 97°; N11-C12-C13-C14 54°; S2 on C5 equatorial; N11 on C10 axial", "delta_e_ev": 0.049}
{"conformer": "3", "shape": "H18-N1-S2-O3 96°; N1-S2-C5-C6 47°; C9-C10-N11-C12 89°; N11-C12-C13-C14 164°; S2 on C5 equatorial; N11 on C10 axial", "delta_e_ev": 0.057}
{"conformer": "4", "shape": "H18-N1-S2-O3 3°; N1-S2-C5-C6 -175°; C9-C10-N11-C12 132°; N11-C12-C13-C14 -56°; S2 on C5 equatorial; N11 on C10 axial", "delta_e_ev": 0.065}

NS(=O)(=O)[C@@H]1CCCC[C@H]1/N=C\c1cnsc1:

{"conformer": "1", "shape": "H18-N1-S2-O3 42°; N1-S2-C5-C6 -155°; C9-C10-N11-C12 -100°; N11-C12-C13-C14 133°; S2 on C5 equatorial; N11 on C10 equatorial", "delta_e_ev": 0.000}
{"conformer": "2", "shape": "H18-N1-S2-O3 176°; N1-S2-C5-C6 -155°; C9-C10-N11-C12 -89°; N11-C12-C13-C14 -165°; S2 on C5 equatorial; N11 on C10 equatorial", "delta_e_ev": 0.051}
{"conformer": "3", "shape": "H18-N1-S2-O3 -134°; N1-S2-C5-C6 66°; C9-C10-N11-C12 -126°; N11-C12-C13-C14 56°; S2 on C5 equatorial; N11 on C10 equatorial", "delta_e_ev": 0.075}
{"conformer": "4", "shape": "H18-N1-S2-O3 125°; N1-S2-C5-C6 -58°; C9-C10-N11-C12 -123°; N11-C12-C13-C14 61°; S2 on C5 equatorial; N11 on C10 equatorial", "delta_e_ev": 0.108}
{"conformer": "5", "shape": "H18-N1-S2-O3 133°; N1-S2-C5-C6 -63°; C9-C10-N11-C12 -91°; N11-C12-C13-C14 -165°; S2 on C5 axial; N11 on C10 axial", "delta_e_ev": 0.113}

C=CC/C=C/C=C\C(N)=O:

{"conformer": "1", "shape": "C1-C2-C3-C4 116°; C2-C3-C4-C5 118°; C4-C5-C6-C7 180°; C6-C7-C8-N9 -179°; C7-C8-N9-H20 7°", "delta_e_ev": 0.000}
{"conformer": "2", "shape": "C1-C2-C3-C4 -10°; C2-C3-C4-C5 118°; C4-C5-C6-C7 -180°; C6-C7-C8-N9 -178°; C7-C8-N9-H20 7°", "delta_e_ev": 0.011}
{"conformer": "3", "shape": "C1-C2-C3-C4 11°; C2-C3-C4-C5 -116°; C4-C5-C6-C7 -179°; C6-C7-C8-N9 177°; C7-C8-N9-H20 -174°", "delta_e_ev": 0.011}
{"conformer": "4", "shape": "C1-C2-C3-C4 117°; C2-C3-C4-C5 119°; C4-C5-C6-C7 -176°; C6-C7-C8-N9 40°; C7-C8-N9-H20 169°", "delta_e_ev": 0.091}

CCCC(OC)(OC)c1ccncc1:

{"conformer": "1", "shape": "C1-C2-C3-C4 178°; C2-C3-C4-O5 -56°; C3-C4-O5-C6 -57°; C3-C4-O7-C8 179°; C3-C4-C9-C10 69°", "delta_e_ev": 0.000}
{"conformer": "2", "shape": "C1-C2-C3-C4 -176°; C2-C3-C4-O5 -176°; C3-C4-O5-C6 -56°; C3-C4-O7-C8 173°; C3-C4-C9-C10 89°", "delta_e_ev": 0.060}
{"conformer": "3", "shape": "C1-C2-C3-C4 91°; C2-C3-C4-O5 176°; C3-C4-O5-C6 -178°; C3-C4-O7-C8 55°; C3-C4-C9-C10 108°", "delta_e_ev": 0.068}
{"conformer": "4", "shape": "C1-C2-C3-C4 72°; C2-C3-C4-O5 -69°; C3-C4-O5-C6 -172°; C3-C4-O7-C8 57°; C3-C4-C9-C10 88°", "delta_e_ev": 0.117}
{"conformer": "5", "shape": "C1-C2-C3-C4 -177°; C2-C3-C4-O5 92°; C3-C4-O5-C6 -57°; C3-C4-O7-C8 178°; C3-C4-C9-C10 -101°", "delta_e_ev": 0.156}

C=CCO/C=C\[Si](C)(C)C:

{"conformer": "1", "shape": "C1-C2-C3-O4 1°; C2-C3-O4-C5 80°; C3-O4-C5-C6 -172°; C5-C6-Si7-C8 60°", "delta_e_ev": 0.000}
{"conformer": "2", "shape": "C1-C2-C3-O4 124°; C2-C3-O4-C5 -72°; C3-O4-C5-C6 174°; C5-C6-Si7-C8 59°", "delta_e_ev": 0.025}
{"conformer": "3", "shape": "C1-C2-C3-O4 125°; C2-C3-O4-C5 -72°; C3-O4-C5-C6 163°; C5-C6-Si7-C8 63°", "delta_e_ev": 0.025}
{"conformer": "4", "shape": "C1-C2-C3-O4 0°; C2-C3-O4-C5 -178°; C3-O4-C5-C6 -168°; C5-C6-Si7-C8 177°", "delta_e_ev": 0.026}
{"conformer": "5", "shape": "C1-C2-C3-O4 126°; C2-C3-O4-C5 172°; C3-O4-C5-C6 174°; C5-C6-Si7-C8 60°", "delta_e_ev": 0.044}

CNCCNNc1ncn[nH]1:

{"conformer": "1", "shape": "C1-N2-C3-C4 179°; N2-C3-C4-N5 -65°; C3-C4-N5-N6 65°; C4-N5-N6-C7 90°; N5-N6-C7-N8 -155°; hydrogen bond N6-H···N2 2.09 Å", "delta_e_ev": 0.000}
{"conformer": "2", "shape": "C1-N2-C3-C4 166°; N2-C3-C4-N5 -75°; C3-C4-N5-N6 141°; C4-N5-N6-C7 -91°; N5-N6-C7-N8 -163°; hydrogen bond N11-H···N2 2.00 Å", "delta_e_ev": 0.028}
{"conformer": "3", "shape": "C1-N2-C3-C4 -174°; N2-C3-C4-N5 55°; C3-C4-N5-N6 60°; C4-N5-N6-C7 146°; N5-N6-C7-N8 162°", "delta_e_ev": 0.047}
{"conformer": "4", "shape": "C1-N2-C3-C4 77°; N2-C3-C4-N5 51°; C3-C4-N5-N6 57°; C4-N5-N6-C7 146°; N5-N6-C7-N8 162°", "delta_e_ev": 0.048}
{"conformer": "5", "shape": "C1-N2-C3-C4 75°; N2-C3-C4-N5 56°; C3-C4-N5-N6 -75°; C4-N5-N6-C7 -154°; N5-N6-C7-N8 -161°; hydrogen bond N6-H···N2 2.27 Å", "delta_e_ev": 0.052}